Calculated isomers (isolated molecules, 298.15 K, from a machine-learned potential, ±3 kJ/mol):

**C12H10BrF3O**

isomer	ΔH relative to the lowest isomer listed (kJ/mol)
C=C(CO/C=C\Br)c1ccc(C(F)(F)F)cc1	20.0
C=C[C@H](O/C=C\Br)c1ccc(C(F)(F)F)cc1	26.2
C=C[C@H](Br)O/C=C\c1ccc(C(F)(F)F)cc1	0.0

**C5H5F2NO3**

isomer	ΔH relative to the lowest isomer listed (kJ/mol)
O=C[C@H](/C=C/C(F)F)[N+](=O)[O-]	371.6
O=C(/C=C/C(F)F)C[N+](=O)[O-]	347.9
O=C(O)CC(=O)/N=C/C(F)F	10.6
N#C[C@](O)(CC(F)F)C(=O)O	0.0

**C12H19F3N2O3**

isomer	ΔH relative to the lowest isomer listed (kJ/mol)
COC(=O)C[C@H]1N[C@H]2CNC[C@H](C)[C@H]2[C@@H]1OC(F)(F)F	0.0
COC(=O)[C@]1(C)[C@H](C(C)(C)C)[C@@]1(N/C=N\O)C(F)(F)F	208.7